# Proton affinities, calculated (gas phase, 298.15 K, ±0.5 kcal/mol)

## CN(C)C(CO)CO

ion formed: atom | proton affinity (kcal/mol)
C[NH+](C)C(CO)CO: N | 233.9

## SCSCCl

SC[SH+]CCl: S | 189.0
[SH2+]CSCCl: S | 187.1

## CC(=O)CCC(O)Br

CC(=[OH+])CCC(O)Br: O | 207.8

## CC(=O)OC1CCCC1

CC(=[OH+])OC1CCCC1: O | 202.7
CC(=O)[OH+]C1CCCC1: O | 184.6

## O=C(O)CC(=O)OCl

O=C(CC(O)=[OH+])OCl: O | 194.8
O=C(O)CC(=[OH+])OCl: O | 194.4

## O=Cc1ccc(Br)o1

[OH+]=Cc1ccc(Br)o1: O | 202.5

## COc1cc(F)n[nH]1

COc1cc(F)[nH+][nH]1: N | 212.0
C[OH+]c1cc(F)n[nH]1: O | 167.4

## CP(C)N1CC1C(=O)O

C[PH+](C)N1CC1C(=O)O: P | 231.1
CP(C)[NH+]1CC1C(=O)O: N | 222.9
CP(C)N1CC1C(O)=[OH+]: O | 203.6